Conformers, computed (gas phase, atoms numbered as in the SMILES, hydrogens last, ±0.1 kcal/mol)

CN(/C=C/CO)CF:

conformer: shape | ΔE (kcal/mol)
1: C1-N2-C3-C4 -8°; C3-C4-C5-O6 -118°; C4-C5-O6-H16 50°; C1-N2-C7-F8 -71° | 0.00
2: C1-N2-C3-C4 -8°; C3-C4-C5-O6 -16°; C4-C5-O6-H16 -62°; C1-N2-C7-F8 -70° | 1.31
3: C1-N2-C3-C4 -9°; C3-C4-C5-O6 -119°; C4-C5-O6-H16 -168°; C1-N2-C7-F8 -70° | 1.66
4: C1-N2-C3-C4 -145°; C3-C4-C5-O6 -120°; C4-C5-O6-H16 48°; C1-N2-C7-F8 73° | 1.75
5: C1-N2-C3-C4 143°; C3-C4-C5-O6 14°; C4-C5-O6-H16 63°; C1-N2-C7-F8 -73° | 3.00

CN(/C=C\CO)CF:

1: C1-N2-C3-C4 -151°; C3-C4-C5-O6 -86°; C4-C5-O6-H16 -172°; C1-N2-C7-F8 72° | 0.00
2: C1-N2-C3-C4 -74°; C3-C4-C5-O6 -32°; C4-C5-O6-H16 27°; C1-N2-C7-F8 -64° | 0.66
3: C1-N2-C3-C4 -7°; C3-C4-C5-O6 124°; C4-C5-O6-H16 -51°; C1-N2-C7-F8 -73° | 0.73
4: C1-N2-C3-C4 -8°; C3-C4-C5-O6 107°; C4-C5-O6-H16 -45°; C1-N2-C7-F8 -73° | 0.76
5: C1-N2-C3-C4 144°; C3-C4-C5-O6 -90°; C4-C5-O6-H16 71°; C1-N2-C7-F8 -77° | 0.94

CN(/C=C\CO)CS(C)(=O)=O:

1: C1-N2-C3-C4 171°; C3-C4-C5-O6 -66°; C4-C5-O6-H19 -14°; C1-N2-C7-S8 -65°; N2-C7-S8-C9 -161°; hydrogen bond O6-H···O11 2.16 Å | 0.00
2: C1-N2-C3-C4 8°; C3-C4-C5-O6 -100°; C4-C5-O6-H19 27°; C1-N2-C7-S8 -77°; N2-C7-S8-C9 -63° | 1.16
3: C1-N2-C3-C4 -164°; C3-C4-C5-O6 -88°; C4-C5-O6-H19 -63°; C1-N2-C7-S8 -68°; N2-C7-S8-C9 -72° | 1.28
4: C1-N2-C3-C4 6°; C3-C4-C5-O6 134°; C4-C5-O6-H19 -57°; C1-N2-C7-S8 -76°; N2-C7-S8-C9 -65° | 1.59